Calculated effects of one substituent (gas phase, 298.15 K, ±2 kJ/mol)

Bond dissociation enthalpy:

substituent,molecule,product,bond dissociation enthalpy (kJ/mol)
vinyl,C=CCOC(=O)C(O)CN,C=C[CH]OC(=O)C(O)CN + [H],351
methoxycarbonyl,COC(=O)COC(=O)C(O)CN,COC(=O)[CH]OC(=O)C(O)CN + [H],395
methylthio,CSCOC(=O)C(O)CN,CS[CH]OC(=O)C(O)CN + [H],396
carboxy,NCC(O)C(=O)OCC(=O)O,NCC(O)C(=O)O[CH]C(=O)O + [H],403
cyclopropyl,NCC(O)C(=O)OCC1CC1,NCC(O)C(=O)O[CH]C1CC1 + [H],403
bromo,NCC(O)C(=O)OCBr,NCC(O)C(=O)O[CH]Br + [H],412
amino,NCOC(=O)C(O)CN,N[CH]OC(=O)C(O)CN + [H],413
benzyl,NCC(O)C(=O)OCCc1ccccc1,NCC(O)C(=O)O[CH]Cc1ccccc1 + [H],414
mercapto,NCC(O)C(=O)OCS,NCC(O)C(=O)O[CH]S + [H],414
acetamido,CC(=O)NCOC(=O)C(O)CN,CC(=O)N[CH]OC(=O)C(O)CN + [H],418
aminomethyl,NCCOC(=O)C(O)CN,NC[CH]OC(=O)C(O)CN + [H],419
fluoro,NCC(O)C(=O)OCF,NCC(O)C(=O)O[CH]F + [H],429

substituent,molecule,product,bond dissociation enthalpy (kJ/mol)
2-furyl,N#CCC(=O)CC(O)c1ccco1,N#CCC(=O)C[C](O)c1ccco1 + [H],341
ethynyl,C#CC(O)CC(=O)CC#N,C#C[C](O)CC(=O)CC#N + [H],354
carbamoyl,N#CCC(=O)CC(O)C(N)=O,N#CCC(=O)C[C](O)C(N)=O + [H],361
cyanomethyl,N#CCC(=O)CC(O)CC#N,N#CC[C](O)CC(=O)CC#N + [H],397
H,N#CCC(=O)CCO,N#CCC(=O)C[CH]O + [H],399
chloro,N#CCC(=O)CC(O)Cl,N#CCC(=O)C[C](O)Cl + [H],403

Deprotonation enthalpy:

substituent,molecule,product,deprotonation enthalpy (kJ/mol)
nitro,CC(CCC(C)(C)C)[N+](=O)[O-],C[C-](CCC(C)(C)C)[N+](=O)[O-],1483
azidocarbonyl,CC(CCC(C)(C)C)C(=O)N=[N+]=[N-],C[C-](CCC(C)(C)C)C(=O)N=[N+]=[N-],1491
formyl,CC(C=O)CCC(C)(C)C,C[C-](C=O)CCC(C)(C)C,1510
carboxy,CC(CCC(C)(C)C)C(=O)O,C[C-](CCC(C)(C)C)C(=O)O,1537
acetyl,CC(=O)C(C)CCC(C)(C)C,CC(=O)[C-](C)CCC(C)(C)C,1539
methylsulfonyl,CC(CCC(C)(C)C)S(C)(=O)=O,C[C-](CCC(C)(C)C)S(C)(=O)=O,1546
methoxycarbonyl,COC(=O)C(C)CCC(C)(C)C,COC(=O)[C-](C)CCC(C)(C)C,1557
cyano,CC(C#N)CCC(C)(C)C,C[C-](C#N)CCC(C)(C)C,1572
carbamoyl,CC(CCC(C)(C)C)C(N)=O,C[C-](CCC(C)(C)C)C(N)=O,1573